Conformers, calculated (gas phase, atoms numbered as in the SMILES, hydrogens last, ±0.4 kJ/mol)

**CNc1cccc([Si](C)(C)C)c1**

conformer: shape | relative energy (kJ/mol)
1: C1-N2-C3-C4 19°; C6-C7-Si8-C9 -178° | 0.00
2: C1-N2-C3-C4 164°; C6-C7-Si8-C9 -3° | 0.05
3: C1-N2-C3-C4 -164°; C6-C7-Si8-C9 -152° | 0.66

**CC(C)(C)[C@H]1CCN(C(F)(F)F)C(=O)C1**

1: C1-C2-C5-C6 66°; C7-N8-C9-F10 -94° | 0.00
2: C1-C2-C5-C6 168°; C7-N8-C9-F10 -145° | 6.56
3: C1-C2-C5-C6 53°; C7-N8-C9-F10 87° | 7.14